Computed isomers (gas phase, 298.15 K)

C11H18F3N3O4S (±0.04 eV):

isomer: relative enthalpy (eV)
CC(=O)[C@@H]1[C@@H](OC(F)(F)F)CN[C@H]2CCN[C@]21CS(N)(=O)=O: 0.000
CCO[C@@H](C(F)(F)F)[C@@](NC)(c1nc(CC)co1)S(N)(=O)=O: 0.937

C7H11FO (±0.008 eV):

C=C(/C=C/CF)CCO: 0.000
C=C(/C=C\CF)CCO: 0.161

C11H16F5NO3 (±0.04 eV):

ON[C@@H]1C[C@@H]2COCC[C@H]2C[C@@]1(OC(F)(F)F)C(F)F: 0.000
CC(C)(C)[C@@]1(C[N+](=O)[O-])OCCC(F)(F)[C@@H]1C(F)(F)F: 1.426

C8H20Si2 (±0.02 eV):

C[Si](C)(C)[C@@H]1CC[C@@H]([SiH3])C1: 0.000
C[Si](C)(C)[SiH2]CC1CCC1: 0.813

C10H12ClN3O3S (±0.012 eV):

Nc1ccccc1S(=O)(=O)N[C@@H]1[C@H](Cl)CN1C=O: 0.000
Nc1ccccc1S(=O)(=O)N[C@@H]1[C@@H](Cl)CN1C=O: 0.011

C13H14O2 (±0.011 eV):

O=C(O)C/C=C/c1cccc(C2CC2)c1: 0.000
O=C(O)C/C=C\c1cccc(C2CC2)c1: 0.053